## Calculated tautomers (gas phase, 298.15 K, from a machine-learned potential, ±1.7 kJ/mol)

tautomer A,tautomer B,ΔH (A to B) (kJ/mol),ΔG (A to B) (kJ/mol)
CC(C)(C#N)C=C(O)O,CC(C)(C#N)CC(=O)O,-98.6,-98.4
CC(C)(C#N)C=CO,CC(C)(C#N)CC=O,-30.8,-31.7
CC(C)(C)C(=N)O,CC(C)(C)C(N)=O,-50.9,-56.8
CC(C)(C)CC(C)(C)C(=N)O,CC(C)(C)CC(C)(C)C(N)=O,-54.1,-56.9
CC(C)(C=O)C=C(O)O,CC(C)(C=O)CC(=O)O,-90.9,-94.7
CC(C)(C=O)C=CO,CC(C)(C=O)CC=O,-26.7,-30.3
CC(C)(C=O)C=[N+]([O-])O,CC(C)(C=O)C[N+](=O)[O-],-49.1,-48.9
CC(C)(C=C(O)O)C(=O)O,CC(C)(CC(=O)O)C(=O)O,-93.0,-95.8